Conformers (computed, isolated molecules, atoms numbered as in the SMILES, hydrogens last, from a machine-learned potential, ±0.1 kcal/mol)

CP(C)/N=C\C=C\B(O)O

conformer	shape	energy above the lowest (kcal/mol)
1	C1-P2-N4-C5 172°; N4-C5-C6-C7 -174°; C6-C7-B8-O9 -3°; C7-B8-O9-H20 180°; C7-B8-O10-H21 0°	0.00
2	C1-P2-N4-C5 76°; N4-C5-C6-C7 -173°; C6-C7-B8-O9 -170°; C7-B8-O9-H20 -180°; C7-B8-O10-H21 3°	0.12
3	C1-P2-N4-C5 -175°; N4-C5-C6-C7 174°; C6-C7-B8-O9 -20°; C7-B8-O9-H20 -5°; C7-B8-O10-H21 -1°	2.52

CCCBOC(C)=O

conformer	shape	energy above the lowest (kcal/mol)
1	C1-C2-C3-B4 -178°; C2-C3-B4-O5 -3°; C3-B4-O5-C6 172°; B4-O5-C6-C7 152°	0.00
2	C1-C2-C3-B4 177°; C2-C3-B4-O5 0°; C3-B4-O5-C6 -179°; B4-O5-C6-C7 177°	0.28
3	C1-C2-C3-B4 66°; C2-C3-B4-O5 -143°; C3-B4-O5-C6 -170°; B4-O5-C6-C7 -153°	0.49
4	C1-C2-C3-B4 -64°; C2-C3-B4-O5 144°; C3-B4-O5-C6 -174°; B4-O5-C6-C7 -156°	0.55
5	C1-C2-C3-B4 175°; C2-C3-B4-O5 151°; C3-B4-O5-C6 -176°; B4-O5-C6-C7 -155°	0.67